## Computed reaction thermochemistry (isolated molecules, 298.15 K, machine-learned potential, ±1 kcal/mol)

reaction: heat of reaction (kcal/mol); Gibbs energy of reaction (kcal/mol)
CC(C)C1Oc2ccc(O)c(S(=O)(=O)Nc3cnsc3)c2C1N + chlorine, ClCl -> CC(C)C1(Cl)Oc2ccc(O)c(S(=O)(=O)Nc3cnsc3)c2C1N + hydrogen chloride, Cl: -32.0; -31.1
CONC1CCCCOC1C(Cl)(NCC(F)F)c1ncns1 + methane, C -> CCNC(Cl)(c1ncns1)C1OCCCCC1NOC + FCF: 10.4; 8.0
COC(=O)CN(C)C(=O)COC(C)=O + methane, C -> COC(=O)CN(C)C(C)=O + methyl acetate, COC(C)=O: 2.2; -0.9
CN=C(CC(F)(F)F)OC + methane, C -> CC(F)(F)F + CN=C(C)OC: -1.7; -4.0